# Computed acidities (isolated molecules, 298.15 K, ±0.4 kcal/mol)

## NCC(N)CBr

| ion formed | atom | deprotonation enthalpy (kcal/mol) |
| --- | --- | --- |
| [NH-]CC(N)CBr | N | 384.1 |

## NCC(N)CC1CCC1

| ion formed | atom | deprotonation enthalpy (kcal/mol) |
| --- | --- | --- |
| [NH-]C(CN)CC1CCC1 | N | 386.9 |
| [NH-]CC(N)CC1CCC1 | N | 389.1 |

## NCC(N)CO

| ion formed | atom | deprotonation enthalpy (kcal/mol) |
| --- | --- | --- |
| NCC(N)C[O-] | O | 369.6 |
| [NH-]C(CN)CO | N | 378.6 |
| [NH-]CC(N)CO | N | 386.4 |

## NCC(N)C[N+](=O)[O-]

| ion formed | atom | deprotonation enthalpy (kcal/mol) |
| --- | --- | --- |
| NCC(N)[CH-][N+](=O)[O-] | C | 351.1 |
| [NH-]C(CN)C[N+](=O)[O-] | N | 374.0 |
| [NH-]CC(N)C[N+](=O)[O-] | N | 379.4 |

## NCC(N)O

| ion formed | atom | deprotonation enthalpy (kcal/mol) |
| --- | --- | --- |
| NCC(N)[O-] | O | 367.4 |
| [NH-]C(O)CN | N | 379.3 |
| [NH-]CC(N)O | N | 381.6 |

## NCC(N)[N+](=O)[O-]

| ion formed | atom | deprotonation enthalpy (kcal/mol) |
| --- | --- | --- |
| NC[C-](N)[N+](=O)[O-] | C | 356.2 |
| [NH-]CC(N)[N+](=O)[O-] | N | 376.2 |